Geometry, computed (gas phase, Å, at the energy minimum)

CCOc1ocnc1OC(F)(F)OCO, C7H9F2NO5

Rotational constants (GHz): 0.884, 0.476, 0.344

24
CCOc1ocnc1OC(F)(F)OCO C7H9F2NO5
H -1.174 2.266 -2.960
F -2.583 -1.909 -0.085
C 2.523 -0.390 0.837
C -1.199 -2.371 2.327
O -1.531 -1.101 1.705
C 0.309 2.264 -1.417
H -0.624 3.871 -2.463
C -1.605 -1.112 0.366
O -0.471 -1.562 -0.294
N 1.560 -1.243 0.940
H -2.015 -2.597 3.004
C 1.148 0.214 -0.704
H 0.412 2.856 -3.474
C -0.307 2.848 -2.658
F -1.892 0.139 -0.018
H 0.682 -2.092 2.460
H 1.185 2.827 -1.095
C 0.665 -0.859 -0.040
O 2.359 0.527 -0.137
H 3.416 -0.325 1.430
O 0.725 0.914 -1.740
O -0.054 -2.255 3.070
H -1.126 -3.121 1.540
H -0.406 2.209 -0.596

C=CC[C@H]1C=C[C@@H](C)C=C1, C10H14

Rotational constants (GHz): 2.675, 0.767, 0.688

24
C=CC[C@H]1C=C[C@@H](C)C=C1 C10H14
C -0.087 2.869 0.725
H 2.084 -2.396 -0.478
H 0.203 3.166 1.728
C 1.620 -0.545 0.373
H -0.158 -3.201 0.373
C -0.103 -2.267 -0.199
H -2.130 -1.613 0.382
C 0.623 0.446 0.895
C 0.715 1.769 0.105
C -1.119 3.477 0.142
C -1.091 -1.301 0.382
H -0.427 -1.708 -2.265
C 1.299 -1.745 -0.109
H 0.885 0.685 1.934
H -1.468 -3.025 -1.712
H -1.438 3.203 -0.855
H -1.554 0.544 1.251
H -1.665 4.264 0.642
H 0.235 -3.335 -2.062
C -0.772 -0.101 0.868
H 1.767 2.067 0.063
C -0.463 -2.607 -1.650
H 2.660 -0.239 0.390
H 0.384 1.593 -0.921

C[C@@H](C=O)[C@@H]1CCO[C@@H](Cl)C[C@@H](B(O)O)O1, C9H16BClO5

Rotational constants (GHz): 0.656, 0.338, 0.252

32
C[C@@H](C=O)[C@@H]1CCO[C@@H](Cl)C[C@@H](B(O)O)O1 C9H16BClO5
H 3.199 -2.317 1.220
O -0.634 1.365 -2.289
C 1.652 -0.833 0.950
C 2.397 0.351 1.508
H 2.059 -2.702 -0.064
H -3.219 0.678 -0.264
H -2.198 2.390 -1.668
C -2.175 0.543 -0.545
O 2.078 0.903 2.537
C 2.608 -1.890 0.412
H 1.822 0.668 -1.524
O 0.101 0.901 0.375
H 3.295 -1.472 -0.324
C -0.001 0.106 -2.505
H -2.063 -0.521 -0.754
C 0.602 -0.345 -0.079
H 0.418 0.146 -3.510
H 1.631 -1.060 -1.836
H 0.123 0.523 2.829
O -2.949 -0.116 2.225
B -1.670 0.308 2.027
C -1.921 1.349 -1.806
H -3.077 -0.446 3.118
C 1.111 -0.160 -1.501
C -1.308 0.985 0.630
Cl -3.080 0.737 -3.087
H -0.189 -1.103 -0.088
H -1.470 2.062 0.764
H 1.089 -1.243 1.790
O -0.761 0.178 3.021
H 3.268 0.712 0.933
H -0.739 -0.698 -2.493

C[C@@H](C=O)[C@@H]1CCO[C@@H](Cl)C[C@H](B(O)O)O1, C9H16BClO5

Rotational constants (GHz): 0.583, 0.347, 0.249

32
C[C@@H](C=O)[C@@H]1CCO[C@@H](Cl)C[C@H](B(O)O)O1 C9H16BClO5
H 2.696 -0.142 0.356
H -1.072 -4.340 0.205
C -1.018 -2.130 0.221
H 0.545 -1.088 -0.789
C 2.111 -0.041 1.271
H -1.488 -2.134 1.210
H 1.438 -2.047 1.365
Cl 3.417 2.542 -0.095
O 1.629 1.297 1.413
O -2.079 2.474 0.648
C 0.984 -1.056 1.325
H -2.819 -2.809 -0.792
O -0.705 0.231 0.207
C 0.007 -1.002 0.159
H -1.681 -1.953 -1.835
C 1.685 2.099 0.298
H 0.419 -0.904 2.247
O -1.254 3.536 -1.292
C -0.418 1.188 -0.815
B -1.304 2.460 -0.462
H 2.788 -0.207 2.108
H 1.227 3.042 0.583
H -1.818 4.251 -0.990
C 1.066 1.533 -0.966
H -0.746 0.788 -1.785
H -1.957 1.645 1.124
O 0.731 -3.681 -0.379
C -0.395 -3.487 0.014
H -2.665 -1.053 -0.673
H 1.644 0.674 -1.305
C -2.117 -1.977 -0.835
H 1.149 2.291 -1.745

C[C@@H](C=O)[C@H]1CCO[C@@H](Cl)C[C@@H](B(O)O)O1, C9H16BClO5

Rotational constants (GHz): 0.603, 0.351, 0.234

32
C[C@@H](C=O)[C@H]1CCO[C@@H](Cl)C[C@@H](B(O)O)O1 C9H16BClO5
H 0.865 -2.359 1.250
O 0.130 2.841 -1.836
C 2.325 -2.358 -1.050
H 2.736 -2.651 -0.087
O 1.604 0.598 -2.883
C -2.321 0.051 1.659
H -1.942 4.031 -1.673
C 1.424 -0.500 -2.412
H -2.606 1.991 0.876
O 0.342 0.675 -0.076
H 3.109 -2.478 -1.797
C -1.011 1.120 -0.268
H -1.105 1.840 1.752
H -0.126 -1.355 3.214
H 2.600 -0.233 -0.680
O -1.471 -1.032 1.701
Cl -2.942 0.453 3.327
H -0.261 -1.241 -0.531
B -0.947 2.473 -1.114
C 0.863 -1.269 1.293
H -1.548 0.374 -0.872
H 1.517 -3.049 -1.297
C -1.760 1.326 1.050
C 0.605 -0.720 -0.107
H 1.847 -0.947 1.644
O -2.056 3.266 -1.105
C -0.186 -0.801 2.278
H -3.200 -0.286 1.117
H 0.834 2.181 -1.842
C 1.822 -0.918 -1.023
H -0.052 0.255 2.501
H 0.910 -1.278 -3.009

CN(C)CO[C@@H]1CC[C@@H](CN)[C@@]1(Cl)Br, C9H18BrClN2O

Rotational constants (GHz): 0.664, 0.290, 0.262

32
CN(C)CO[C@@H]1CC[C@@H](CN)[C@@]1(Cl)Br C9H18BrClN2O
H 1.134 2.193 -1.302
H 0.066 -1.663 2.308
H -1.070 -2.233 1.062
C -0.654 -0.385 -0.486
H 1.282 -4.443 -0.485
N 0.821 -3.046 0.989
H 0.285 4.483 -0.554
H 1.059 -2.802 -1.115
H 0.142 1.770 0.812
C 0.700 -3.529 -0.374
Cl -2.177 0.466 1.671
N -0.127 4.326 0.356
H 2.662 -2.017 0.686
H -0.427 2.349 -2.107
C 0.097 0.282 -1.645
C -0.038 -1.944 1.262
H 2.262 -2.429 2.365
C 2.207 -2.776 1.334
H -0.343 -3.759 -0.589
H -1.273 -1.229 -0.795
H 2.783 -3.696 1.249
C -1.522 0.770 0.058
H 1.094 -0.148 -1.693
C -1.194 3.328 0.262
C 0.120 1.799 -1.339
O 0.283 -0.774 0.487
H -0.508 5.214 0.653
Br -3.025 0.987 -1.187
C -0.580 1.966 0.016
H -1.727 3.314 1.213
H -0.408 0.084 -2.587
H -1.925 3.543 -0.524